Calculated effects of one substituent (gas phase, 298.15 K, from a machine-learned potential, ±0.6 kcal/mol)

**Bond dissociation enthalpy**

substituent,molecule,product,bond dissociation enthalpy (kcal/mol)
dimethylamino,CC(=O)NCNC(=O)c1cccc(N(C)C)c1,CC(=O)NCNC(=O)c1c[c]cc(N(C)C)c1 + [H],112.1
aminomethyl,CC(=O)NCNC(=O)c1cccc(CN)c1,CC(=O)NCNC(=O)c1c[c]cc(CN)c1 + [H],112.7
amino,CC(=O)NCNC(=O)c1cccc(N)c1,CC(=O)NCNC(=O)c1c[c]cc(N)c1 + [H],112.8
methyl,CC(=O)NCNC(=O)c1cccc(C)c1,CC(=O)NCNC(=O)c1c[c]cc(C)c1 + [H],112.8
hydroxymethyl,CC(=O)NCNC(=O)c1cccc(CO)c1,CC(=O)NCNC(=O)c1c[c]cc(CO)c1 + [H],112.8
cyclopropyl,CC(=O)NCNC(=O)c1cccc(C2CC2)c1,CC(=O)NCNC(=O)c1c[c]cc(C2CC2)c1 + [H],112.8
acetamido,CC(=O)NCNC(=O)c1cccc(NC(C)=O)c1,CC(=O)NCNC(=O)c1c[c]cc(NC(C)=O)c1 + [H],112.9
methylthio,CSc1cccc(C(=O)NCNC(C)=O)c1,CSc1c[c]cc(C(=O)NCNC(C)=O)c1 + [H],112.9
H,CC(=O)NCNC(=O)c1ccccc1,CC(=O)NCNC(=O)c1c[c]ccc1 + [H],112.9
mercapto,CC(=O)NCNC(=O)c1cccc(S)c1,CC(=O)NCNC(=O)c1c[c]cc(S)c1 + [H],113.0
hydroxy,CC(=O)NCNC(=O)c1cccc(O)c1,CC(=O)NCNC(=O)c1c[c]cc(O)c1 + [H],113.0
acetyl,CC(=O)NCNC(=O)c1cccc(C(C)=O)c1,CC(=O)NCNC(=O)c1c[c]cc(C(C)=O)c1 + [H],113.0
formyl,CC(=O)NCNC(=O)c1cccc(C=O)c1,CC(=O)NCNC(=O)c1c[c]cc(C=O)c1 + [H],113.1
carbamoyl,CC(=O)NCNC(=O)c1cccc(C(N)=O)c1,CC(=O)NCNC(=O)c1c[c]cc(C(N)=O)c1 + [H],113.2
ethynyl,C#Cc1cccc(C(=O)NCNC(C)=O)c1,C#Cc1c[c]cc(C(=O)NCNC(C)=O)c1 + [H],113.2
fluoro,CC(=O)NCNC(=O)c1cccc(F)c1,CC(=O)NCNC(=O)c1c[c]cc(F)c1 + [H],113.3
methylsulfonyl,CC(=O)NCNC(=O)c1cccc(S(C)(=O)=O)c1,CC(=O)NCNC(=O)c1c[c]cc(S(C)(=O)=O)c1 + [H],113.3
trifluoromethyl,CC(=O)NCNC(=O)c1cccc(C(F)(F)F)c1,CC(=O)NCNC(=O)c1c[c]cc(C(F)(F)F)c1 + [H],113.4
cyano,CC(=O)NCNC(=O)c1cccc(C#N)c1,CC(=O)NCNC(=O)c1c[c]cc(C#N)c1 + [H],113.5
nitro,CC(=O)NCNC(=O)c1cccc([N+](=O)[O-])c1,CC(=O)NCNC(=O)c1c[c]cc([N+](=O)[O-])c1 + [H],113.6

**Deprotonation enthalpy**

substituent,molecule,product,deprotonation enthalpy (kcal/mol)
nitro,CCN1CCC([N+](=O)[O-])C1,CCN1CC[C-]([N+](=O)[O-])C1,353.2
formyl,CCN1CCC(C=O)C1,CCN1CC[C-](C=O)C1,362.9
acetyl,CCN1CCC(C(C)=O)C1,CCN1CC[C-](C(C)=O)C1,365.4
carboxy,CCN1CCC(C(=O)O)C1,CCN1CC[C-](C(=O)O)C1,367.8
methylsulfonyl,CCN1CCC(S(C)(=O)=O)C1,CCN1CC[C-](S(C)(=O)=O)C1,368.7
methoxycarbonyl,CCN1CCC(C(=O)OC)C1,CCN1CC[C-](C(=O)OC)C1,369.7
cyano,CCN1CCC(C#N)C1,CCN1CC[C-](C#N)C1,373.8
carbamoyl,CCN1CCC(C(N)=O)C1,CCN1CC[C-](C(N)=O)C1,374.9